Bond strengths, computed (isolated molecules, 298.15 K, machine-learned potential, ±2 kJ/mol)

**C1CNC23OCCC2CSCCC3C1**

bond,radicals formed,bond dissociation enthalpy (kJ/mol)
C-H,[CH]1CNC23OCCC2CSCCC3C1 + hydrogen atom ([H]),418.5
C-H,[CH]1CCC2CCSCC3CCOC23N1 + hydrogen atom ([H]),392.2
N-H,C1C[N]C23OCCC2CSCCC3C1 + hydrogen atom ([H]),404.5
C-H,[CH]1CC2CSCCC3CCCNC32O1 + hydrogen atom ([H]),387.3
C-H,[CH]1COC23NCCCC2CCSCC13 + hydrogen atom ([H]),413.1
C-H,C1CNC23OCC[C]2CSCCC3C1 + hydrogen atom ([H]),390.9
C-H,[CH]1SCCC2CCCNC23OCCC13 + hydrogen atom ([H]),378.2
C-H,[CH]1CC2CCCNC23OCCC3CS1 + hydrogen atom ([H]),379.0
C-H,[CH]1CSCC2CCOC23NCCCC13 + hydrogen atom ([H]),400.8
C-H,C1CNC23OCCC2CSCC[C]3C1 + hydrogen atom ([H]),402.3
C-H,[CH]1CCNC23OCCC2CSCCC13 + hydrogen atom ([H]),417.3

**C1CNC2CCC2NC1**

bond,radicals formed,bond dissociation enthalpy (kJ/mol)
C-H,[CH]1CNC2CCC2NC1 + hydrogen atom ([H]),415.6
C-H,[CH]1CCNC2CCC2N1 + hydrogen atom ([H]),383.9
N-H,C1C[N]C2CCC2NC1 + hydrogen atom ([H]),393.1
C-H,C1CN[C]2CCC2NC1 + hydrogen atom ([H]),387.8
C-H,[CH]1CC2NCCCNC12 + hydrogen atom ([H]),418.8